# Reaction thermochemistry, computed (gas phase, 298.15 K, from a machine-learned potential, ±0.6 kcal/mol)

reaction,reaction enthalpy (kcal/mol),Gibbs energy of reaction (kcal/mol)
C=CC(Br)OC(=O)CN(C)C + methane (C) → ethylene (C=C) + CC(Br)OC(=O)CN(C)C,2.9,2.0
C=CC(Br)OC(=O)CN(C)C + ammonia (N) → C=CC(N)OC(=O)CN(C)C + hydrogen bromide (Br),-3.3,-2.4
C=CC(Br)OC(=O)CN(C)C + hydrogen bromide (Br) → CC(Br)C(Br)OC(=O)CN(C)C,-19.4,-8.3
C=CC(Br)OC(=O)CN(C)C + chlorine (ClCl) → C=CC(Br)OC(=O)C(Cl)N(C)C + hydrogen chloride (Cl),-30.6,-30.0
C=CC(Br)OC(C)=O + hydrogen chloride (Cl) → CC(=O)OC(Br)C(C)Cl,-17.6,-6.7
C=CC(Br)OC(C)=O + hydrogen chloride (Cl) → C=CC(Cl)OC(C)=O + hydrogen bromide (Br),1.6,1.4
C=CC(Br)OC(C)=O + bromine (BrBr) → CC(=O)OC(Br)C(Br)CBr,-27.4,-15.5
C=CC(Br)OC(C)=O + water (O) → C=CC(O)Br + acetic acid (CC(=O)O),0.3,-1.0